## Enthalpies of homolysis, calculated (gas phase, 298.15 K, from a machine-learned potential, ±0.02 eV)

### COc1cc([N+](=O)[O-])[nH]n1

bond: radicals formed, enthalpy of homolysis (eV)
- C-H: COc1[c]c([N+](=O)[O-])[nH]n1 + [H] (hydrogen atom), 5.364
- C-O: C[O] (methoxy radical) + O=[N+]([O-])c1c[c]n[nH]1, 4.725
- N-H: COC1=N[N]C([N+](=O)[O-])=C1 + [H] (hydrogen atom), 4.354
- C-H: [CH2]Oc1cc([N+](=O)[O-])[nH]n1 + [H] (hydrogen atom), 4.307
- C-N: COc1c[c][nH]n1 + O=[N+][O-], 3.300
- C-O: [CH3] (methyl radical) + [O]c1cc([N+](=O)[O-])[nH]n1, 2.975

### CCN1CCC(N(C)C)CC1=O

- C-H: [CH2]CN1CCC(N(C)C)CC1=O + [H] (hydrogen atom), 4.425
- C-H: CCN1C[CH]C(N(C)C)CC1=O + [H] (hydrogen atom), 4.328
- C-H: CCN1CCC(N(C)C)[CH]C1=O + [H] (hydrogen atom), 4.092
- C-H: C[CH]N1CCC(N(C)C)CC1=O + [H] (hydrogen atom), 4.084
- C-N: [CH2]C (ethyl radical) + CN(C)C1CC[N]C(=O)C1, 3.995
- C-H: [CH2]N(C)C1CCN(CC)C(=O)C1 + [H] (hydrogen atom), 3.981
- C-H: CCN1CC[C](N(C)C)CC1=O + [H] (hydrogen atom), 3.975
- C-H: CCN1[CH]CC(N(C)C)CC1=O + [H] (hydrogen atom), 3.921
- C-C: [CH3] (methyl radical) + [CH2]N1CCC(N(C)C)CC1=O, 3.612
- C-N: CCN1CC[CH]CC1=O + C[N]C, 3.382
- C-N: CCN1CCC([N]C)CC1=O + [CH3] (methyl radical), 3.347

### NC1COC(c2ccccc2)C1

- C-H: NC1COC(c2cc[c]cc2)C1 + [H] (hydrogen atom), 4.893
- C-H: NC1COC(c2[c]cccc2)C1 + [H] (hydrogen atom), 4.879
- C-H: NC1COC(c2c[c]ccc2)C1 + [H] (hydrogen atom), 4.871
- N-H: [NH]C1COC(c2ccccc2)C1 + [H] (hydrogen atom), 4.351
- C-H: NC1[CH]C(c2ccccc2)OC1 + [H] (hydrogen atom), 4.277
- C-C: NC1C[CH]OC1 + [c]1ccccc1 (phenyl radical), 4.241
- C-H: NC1[CH]OC(c2ccccc2)C1 + [H] (hydrogen atom), 4.058
- C-H: N[C]1COC(c2ccccc2)C1 + [H] (hydrogen atom), 3.999
- C-N: [NH2] (amino radical) + [CH]1COC(c2ccccc2)C1, 3.683
- C-H: NC1CO[C](c2ccccc2)C1 + [H] (hydrogen atom), 3.485

### NNc1ccc2c(n1)CCCC2

- C-H: NNc1[c]cc2c(n1)CCCC2 + [H] (hydrogen atom), 4.905
- C-H: NNc1c[c]c2c(n1)CCCC2 + [H] (hydrogen atom), 4.848
- C-H: NNc1ccc2c(n1)CC[CH]C2 + [H] (hydrogen atom), 4.293
- C-H: NNc1ccc2c(n1)C[CH]CC2 + [H] (hydrogen atom), 4.281
- C-H: NNc1ccc2c(n1)[CH]CCC2 + [H] (hydrogen atom), 3.730
- C-H: NNc1ccc2c(n1)CCC[CH]2 + [H] (hydrogen atom), 3.723
- C-N: [NH]N + [c]1ccc2c(n1)CCCC2, 3.676
- N-H: [NH]Nc1ccc2c(n1)CCCC2 + [H] (hydrogen atom), 3.475
- N-H: N[N]c1ccc2c(n1)CCCC2 + [H] (hydrogen atom), 3.201
- N-N: [NH2] (amino radical) + [NH]c1ccc2c(n1)CCCC2, 2.483

### CN(C)C1CCCC(C=O)C1

- C-H: CN(C)C1CC[CH]C(C=O)C1 + [H] (hydrogen atom), 4.326
- C-H: CN(C)C1[CH]C(C=O)CCC1 + [H] (hydrogen atom), 4.313
- C-H: CN(C)C1C[CH]CC(C=O)C1 + [H] (hydrogen atom), 4.305
- C-H: CN(C)C1[CH]CCC(C=O)C1 + [H] (hydrogen atom), 4.293
- C-H: CN(C)[C]1CCCC(C=O)C1 + [H] (hydrogen atom), 3.985
- C-H: [CH2]N(C)C1CCCC(C=O)C1 + [H] (hydrogen atom), 3.962
- C-H: CN(C)C1CCCC([C]=O)C1 + [H] (hydrogen atom), 3.856
- C-H: CN(C)C1CCC[C](C=O)C1 + [H] (hydrogen atom), 3.755
- C-C: CN(C)C1C[CH]CCC1 + [CH]=O (formyl radical), 3.598
- C-N: C[N]C + O=CC1C[CH]CCC1, 3.364
- C-N: [CH3] (methyl radical) + C[N]C1CCCC(C=O)C1, 3.323

### Cc1ccc(N2CCN=N2)cc1

- C-H: Cc1c[c]c(N2CCN=N2)cc1 + [H] (hydrogen atom), 4.887
- C-H: Cc1[c]cc(N2CCN=N2)cc1 + [H] (hydrogen atom), 4.876
- C-C: [CH3] (methyl radical) + [c]1ccc(N2CCN=N2)cc1, 4.502
- C-N: Cc1cc[c]cc1 + C1CN=N[N]1, 4.066
- C-H: Cc1ccc(N2[CH]CN=N2)cc1 + [H] (hydrogen atom), 3.883
- C-H: [CH2]c1ccc(N2CCN=N2)cc1 + [H] (hydrogen atom), 3.841
- C-H: Cc1ccc(N2C[CH]N=N2)cc1 + [H] (hydrogen atom), 3.470